**Computed tautomeric equilibria (gas phase, 298.15 K, ±1.4 to 3 kJ/mol)**

| tautomer A | tautomer B | ΔH (A to B) (kJ/mol) | ΔG (A to B) (kJ/mol) |
| --- | --- | --- | --- |
| N=c1[nH]cccc1C=O | Nc1ncccc1C=O | -70 | -70 |
| N=C1N=CC=CC1C=O | Nc1ncccc1C=O | -157 | -154 |
| CC(C)c1cnn[nH]1 | CC(C)c1c[nH]nn1 | -2 | -2 |
| CC(C)c1cn[nH]n1 | CC(C)c1c[nH]nn1 | 14 | 14 |
| CSCC=CC(O)=CC(C)C | CSCC=CC(=O)CC(C)C | -41 | -39 |
| CS(=O)(=O)COC(O)=C(O)c1ccccc1 | CS(=O)(=O)COC(=O)C(O)c1ccccc1 | -94 | -94 |
| CS(=O)(=O)COC(O)C(=O)c1ccccc1 | CS(=O)(=O)COC(=O)C(O)c1ccccc1 | -32 | -33 |
| O=C1CN=CN=N1 | Oc1cncnn1 | -118 | -116 |
| O=c1cncn[nH]1 | Oc1cncnn1 | 21 | 22 |
| CC(C=[N+]([O-])O)S(C)(=O)=O | CC(C[N+](=O)[O-])S(C)(=O)=O | -38 | -37 |
| C#CCC1=C(O)OCC1c1cccs1 | C#CCC1C(=O)OCC1c1cccs1 | -97 | -94 |
| COCC(C=C(O)O)N=O | COCC(CC(=O)O)N=O | -86 | -90 |
| COCC(C=C(O)O)=NO | COCC(CC(=O)O)N=O | 14 | 7 |
| COCC(=CC(=O)O)NO | COCC(CC(=O)O)N=O | 45 | 40 |
| COCC(CC(=O)O)=NO | COCC(CC(=O)O)N=O | 72 | 68 |